# Snake of single atoms of S and Zn, Zn6S6, computed

Start (Å):
S -0.15 -0.19 -0.09
Zn 1.35 2.15 -0.03
S 3.22 3.18 -0.01
Zn 5.11 1.63 0.10
S 6.23 -0.41 0.05
Zn 7.69 -2.36 0.04
S 9.69 -3.15 -0.15
Zn 11.23 -1.36 -0.14
S 12.57 0.69 -0.01
Zn 14.05 2.55 0.03
S 16.04 2.83 -0.07
Zn 17.66 1.17 -0.03

Relaxed: Zn6S6
Energy released: 645 kJ/mol, ±2%

Relaxed positions (Å):
S 0.99 1.04 -0.29
Zn 3.11 1.33 -0.25
S 5.22 1.67 -0.22
Zn 5.79 -0.39 -0.12
S 6.40 -2.43 -0.00
Zn 8.50 -2.03 -0.14
S 10.61 -1.76 -0.29
Zn 10.61 0.31 0.22
S 10.64 2.38 0.74
Zn 12.70 2.67 0.23
S 14.74 3.02 -0.26
Zn 15.38 0.93 0.07

* * *

# Spider of single atoms of O, O39

Start (Å):
O 1.57 -0.00 -0.09
O 0.86 1.13 -0.01
O -0.49 1.33 0.01
O -1.22 0.57 -0.07
O -1.20 -0.58 -0.02
O -0.40 -1.32 0.02
O 0.81 -1.11 -0.02
O 2.53 1.16 0.71
O 3.60 1.60 1.08
O 4.57 1.97 0.18
O 5.38 2.28 -0.92
O 1.01 2.56 0.68
O 1.64 3.58 1.18
O 1.89 4.55 0.10
O 2.12 5.40 -0.90
O -1.09 2.54 0.65
O -1.61 3.69 1.17
O -1.97 4.53 0.11
O -2.25 5.35 -1.00
O -2.51 0.98 0.68
O -3.76 1.52 1.15
O -4.43 1.91 0.11
O -5.32 2.19 -1.03
O -2.63 -1.07 0.69
O -3.73 -1.55 1.12
O -4.45 -2.00 0.06
O -5.33 -2.32 -1.02
O -1.06 -2.52 0.69
O -1.43 -3.65 1.14
O -1.91 -4.50 0.07
O -2.19 -5.39 -0.91
O 1.05 -2.51 0.65
O 1.45 -3.58 1.05
O 1.83 -4.47 0.07
O 2.31 -5.48 -1.09
O 2.56 -1.12 0.58
O 3.74 -1.52 1.15
O 4.55 -1.86 0.02
O 5.52 -2.18 -0.83

Relaxed: 2 O3, 15 O2 and 3 O
Energy released: 7915 kJ/mol, ±2%

Heated to 2200 K, 1.5 ps at each temperature: 4 O3, 13 O2 and O